# Electron affinities of radicals (computed, gas phase, 298.15 K, from a machine-learned potential, ±0.5 kcal/mol)

radical: anion | electron affinity (kcal/mol)
- CC(CCC[NH])[N+](=O)[O-]: CC(CCC[NH-])[N+](=O)[O-] | 30.0
- C[C](CCCO)C(=O)OO: C[C-](CCCO)C(=O)OO | 55.8
- CC(CCCO)C(=O)O[O]: CC(CCCO)C(=O)O[O-] | 57.7
- CC(CCC[O])C(F)(F)F: CC(CCC[O-])C(F)(F)F | 50.0
- CC(CCC[O])C1CC1: CC(CCC[O-])C1CC1 | 43.4
- CC(CCC[O])Cc1ccccc1: CC(CCC[O-])Cc1ccccc1 | 49.3
- CC(CCC[O])N(C)C: CC(CCC[O-])N(C)C | 44.0
- C[C](CCCO)S(C)(=O)=O: C[C-](CCCO)S(C)(=O)=O | 47.1
- CC(CCC[O])S(C)(=O)=O: CC(CCC[O-])S(C)(=O)=O | 60.3
- [CH2]S(=O)(=O)C(C)CCCO: [CH2-]S(=O)(=O)C(C)CCCO | 59.7
- CC(CCC[O])[N+](=O)[O-]: CC(CCC[O-])[N+](=O)[O-] | 55.0